## Computed heats of reaction (isolated molecules, 298.15 K, ±2 to 5 kJ/mol)

| reaction | heat of reaction (kJ/mol) | Gibbs energy of reaction (kJ/mol) |
| --- | --- | --- |
| CC=CP + FCF = FC(F)C=CP + C | -26 | -20 |
| NC1CC(=O)N(Br)C1Cl + Cl = NC1CC(=O)N(Br)C1 + ClCl | 139 | 135 |
| COCc1ccc(C)cc1[N+](=O)[O-] + O = COCc1ccc(C)cc1 + O[N+](=O)[O-] | 123 | 116 |
| CS(=O)(=O)c1ccc2c(S(C)(=O)=O)c([N+](=O)[O-])[nH]c2c1 + O = CS(=O)(=O)c1ccc2c(S(C)(=O)=O)c[nH]c2c1 + O[N+](=O)[O-] | 88 | 80 |
| C=CN=[N+]=[N-] + CCCl = [N-]=[N+]=NC=CCCl + C | -14 | -6 |
| O=C(OC12CCCC1COCC2)c1ccc([N+](=O)[O-])cc1 + O = O=C(OC12CCCC1COCC2)c1ccccc1 + O[N+](=O)[O-] | 123 | 117 |
| CC(=O)Oc1cc([N+](=O)[O-])c(C(C)(C)C)[nH]1 + O = CC(=O)Oc1ccc(C(C)(C)C)[nH]1 + O[N+](=O)[O-] | 123 | 113 |